Calculated bond strengths of CN(C)C(=O)C=O (isolated molecules, 298.15 K, machine-learned potential, ±0.4 kcal/mol)

| bond | radicals formed | bond dissociation enthalpy (kcal/mol) |
| --- | --- | --- |
| C-N | methyl radical, [CH3] + C[N]C(=O)C=O | 91.3 |
| C-N | C[N]C + O=[C]C=O | 90.1 |
| C-C | CN(C)[C]=O + formyl radical, [CH]=O | 73.8 |
| C-H | [CH2]N(C)C(=O)C=O + hydrogen atom, [H] | 92.1 |
| C-H | CN(C)C(=O)[C]=O + hydrogen atom, [H] | 88.1 |